Tautomers (calculated, isolated molecules, 298.15 K, ±2 kJ/mol)

tautomer A: tautomer B | ΔH (A to B) (kJ/mol) | ΔG (A to B) (kJ/mol)
O=[N+]([O-])C1CCC(Br)CC1Br: [O-][N+](O)=C1CCC(Br)CC1Br | 45.8 | 44.7
O=[N+]([O-])C1CCC(C2CC2)CC1Cl: [O-][N+](O)=C1CCC(C2CC2)CC1Cl | 51.2 | 51.1
O=[N+]([O-])C1CCC(O)CC1[N+](=O)[O-]: O=[N+]([O-])C1CC(O)CCC1=[N+]([O-])O | 50.4 | 50.5
O=[N+]([O-])C1CCC(O)CC1[N+](=O)[O-]: [O-][N+](O)=C1CCC(O)CC1=[N+]([O-])O | 84.8 | 87.3
O=[N+]([O-])C1CCC(O)CC1[N+](=O)[O-]: O=[N+]([O-])C1CCC(O)CC1=[N+]([O-])O | 52.7 | 51.1
O=[N+]([O-])C1CCC(S)CC1C(F)(F)F: [O-][N+](O)=C1CCC(S)CC1C(F)(F)F | 49.5 | 49.4